## Calculated geometry of CN(c1cccnn1)[C@@]12CCC[C@@H]1[C@@H]1CCCS[C@@H]1S2, C15H21N3S2 (isolated molecules, Å, at the energy minimum)

Rotational constants (GHz): 0.570, 0.198, 0.185

41
CN(c1cccnn1)[C@@]12CCC[C@@H]1[C@@H]1CCCS[C@@H]1S2
C 2.35 1.82 -0.93
N 1.06 1.13 -1.00
C 0.16 1.77 -1.86
C 0.50 1.88 -3.23
C -0.41 2.48 -4.05
C -1.61 2.93 -3.48
N -1.89 2.79 -2.20
N -0.99 2.23 -1.38
C 0.57 0.63 0.31
C 0.33 1.71 1.38
C -0.82 1.16 2.21
C -1.72 0.48 1.17
C -0.76 -0.19 0.17
C -0.49 -1.71 0.35
C -0.84 -2.28 1.73
C -0.44 -3.74 1.91
C 1.06 -3.93 1.83
S 1.70 -3.52 0.19
C 0.98 -1.89 -0.01
S 1.81 -0.57 0.92
H 2.28 2.75 -0.35
H 3.08 1.17 -0.46
H 2.69 2.07 -1.93
H 1.42 1.47 -3.60
H -0.23 2.59 -5.11
H -2.37 3.41 -4.08
H 0.01 2.63 0.88
H 1.22 1.92 1.96
H -1.34 1.93 2.77
H -0.44 0.43 2.93
H -2.28 1.25 0.64
H -2.43 -0.21 1.61
H -1.14 -0.06 -0.84
H -1.09 -2.26 -0.39
H -1.91 -2.18 1.89
H -0.34 -1.68 2.50
H -0.93 -4.36 1.15
H -0.80 -4.09 2.88
H 1.57 -3.33 2.58
H 1.34 -4.97 1.99
H 1.13 -1.66 -1.07